Computed bond dissociation enthalpies of CN(C)CC(O)CO (gas phase, 298.15 K, from a machine-learned potential, ±0.5 kcal/mol)

| bond | radicals formed | bond dissociation enthalpy (kcal/mol) |
| --- | --- | --- |
| C-N | [CH3] + C[N]CC(O)CO | 79.4 |
| C-N | C[N]C + [CH2]C(O)CO | 82.5 |
| C-C | [CH2]N(C)C + O[CH]CO | 80.7 |
| C-O | CN(C)C[CH]CO + [OH] | 97.5 |
| C-C | CN(C)C[CH]O + [CH2]O | 84.5 |
| C-O | [CH2]C(O)CN(C)C + [OH] | 97.1 |
| C-H | [CH2]N(C)CC(O)CO + [H] | 93.7 |
| C-H | CN(C)[CH]C(O)CO + [H] | 93.6 |
| C-H | CN(C)C[C](O)CO + [H] | 93.7 |
| O-H | CN(C)CC([O])CO + [H] | 106.8 |
| C-H | CN(C)CC(O)[CH]O + [H] | 95.3 |
| O-H | CN(C)CC(O)C[O] + [H] | 107.2 |